**Computed conformers (isolated molecules, atoms numbered as in the SMILES, hydrogens last, ±0.4 kJ/mol)**

CC(C)(C)c1occ2cccc(O[C@@]34CCN[C@H]3CCC[C@@H]4F)c12

| conformer | shape | energy above the lowest (kJ/mol) |
| --- | --- | --- |
| 1 | C1-C2-C5-O6 115°; C11-C12-O13-C14 9°; C12-O13-C14-C15 60°; O13 on C14 axial; C15 on C14 equatorial; N17 on C18 equatorial; F23 on C22 axial | 0.0 |
| 2 | C1-C2-C5-O6 -1°; C11-C12-O13-C14 6°; C12-O13-C14-C15 65° | 10.0 |
| 3 | C1-C2-C5-O6 117°; C11-C12-O13-C14 9°; C12-O13-C14-C15 60° | 15.0 |
| 4 | C1-C2-C5-O6 -2°; C11-C12-O13-C14 10°; C12-O13-C14-C15 63° | 15.1 |
| 5 | C1-C2-C5-O6 -8°; C11-C12-O13-C14 -63°; C12-O13-C14-C15 -31°; O13 on C14 axial; C15 on C14 equatorial; N17 on C18 equatorial; F23 on C22 axial | 16.1 |

CC(C)(C)c1occ2cccc(O[C@@]34CCN[C@H]3CCC[C@H]4F)c12

| conformer | shape | energy above the lowest (kJ/mol) |
| --- | --- | --- |
| 1 | C1-C2-C5-O6 1°; C11-C12-O13-C14 20°; C12-O13-C14-C15 49°; O13 on C14 axial; C15 on C14 equatorial; N17 on C18 equatorial; F23 on C22 equatorial | 0.0 |
| 2 | C1-C2-C5-O6 -132°; C11-C12-O13-C14 -65°; C12-O13-C14-C15 -39°; O13 on C14 axial; C15 on C14 equatorial; N17 on C18 equatorial; F23 on C22 equatorial | 19.1 |

COC1(/C=N\c2c(B(O)OCSC)nnc3ccccc23)CC1

| conformer | shape | energy above the lowest (kJ/mol) |
| --- | --- | --- |
| 1 | C1-O2-C3-C4 -74°; O2-C3-C4-N5 149°; C4-N5-C6-C7 99°; C6-C7-B8-O9 172°; C7-B8-O9-H28 2°; hydrogen bond O9-H···N14 2.16 Å | 0.0 |
| 2 | C1-O2-C3-C4 -89°; O2-C3-C4-N5 -7°; C4-N5-C6-C7 103°; C6-C7-B8-O9 180°; C7-B8-O9-H28 0°; hydrogen bond O9-H···N14 2.12 Å | 5.4 |

C=COC/C=C/C

| conformer | shape | energy above the lowest (kJ/mol) |
| --- | --- | --- |
| 1 | C1-C2-O3-C4 1°; C2-O3-C4-C5 178°; O3-C4-C5-C6 123° | 0.0 |
| 2 | C1-C2-O3-C4 0°; C2-O3-C4-C5 180°; O3-C4-C5-C6 0° | 1.4 |
| 3 | C1-C2-O3-C4 0°; C2-O3-C4-C5 -77°; O3-C4-C5-C6 131° | 3.5 |
| 4 | C1-C2-O3-C4 -1°; C2-O3-C4-C5 80°; O3-C4-C5-C6 120° | 4.4 |
| 5 | C1-C2-O3-C4 -6°; C2-O3-C4-C5 82°; O3-C4-C5-C6 3° | 4.4 |

C=COC/C=C\C

| conformer | shape | energy above the lowest (kJ/mol) |
| --- | --- | --- |
| 1 | C1-C2-O3-C4 0°; C2-O3-C4-C5 179°; O3-C4-C5-C6 128° | 0.0 |
| 2 | C1-C2-O3-C4 -1°; C2-O3-C4-C5 -76°; O3-C4-C5-C6 135° | 1.6 |
| 3 | C1-C2-O3-C4 0°; C2-O3-C4-C5 79°; O3-C4-C5-C6 130° | 4.7 |
| 4 | C1-C2-O3-C4 -1°; C2-O3-C4-C5 73°; O3-C4-C5-C6 63° | 5.2 |
| 5 | C1-C2-O3-C4 173°; C2-O3-C4-C5 69°; O3-C4-C5-C6 -123° | 7.4 |

C#C[C@H]1CC[C@H](C2CC2)CC1

| conformer | shape | energy above the lowest (kJ/mol) |
| --- | --- | --- |
| 1 | C5-C6-C7-C8 83°; C2 on C3 equatorial; C7 on C6 equatorial | 0.0 |
| 2 | C5-C6-C7-C8 -46°; C2 on C3 equatorial; C7 on C6 equatorial | 7.1 |
| 3 | C5-C6-C7-C8 85° | 27.0 |
| 4 | C5-C6-C7-C8 152° | 27.5 |